## Calculated bonds broken and formed (isolated molecules, 298.15 K, bond dissociation enthalpies in kcal/mol, machine-learned potential, ±0.6 kcal/mol)

NCCNC(=O)c1cccc(F)c1 + OO → O=C(NCO)c1cccc(F)c1 + NCO; broken C-C in NCCNC(=O)c1cccc(F)c1 78.0, O-O in OO 50.1; formed C-O in O=C(NCO)c1cccc(F)c1 92.7, C-O in NCO 92.4; ΔH 128.1 - 185.1 = -57.0 kcal/mol

NCNC(=O)c1cccc(C(F)(F)F)c1 + CCl → CN + O=C(NCCl)c1cccc(C(F)(F)F)c1; broken N-C in NCNC(=O)c1cccc(C(F)(F)F)c1 82.8, C-Cl in CCl 83.6; formed N-C in CN 84.2, C-Cl in O=C(NCCl)c1cccc(C(F)(F)F)c1 77.3; ΔH 166.4 - 161.5 = 4.9 kcal/mol